Enthalpies of homolysis of C=CC(C=O)c1ccc(C)cc1, calculated (gas phase, 298.15 K, ±0.5 kcal/mol)

bond	radicals formed	enthalpy of homolysis (kcal/mol)
C-C	[CH]=C + Cc1ccc([CH]C=O)cc1	80.8
C-C	C=C[CH]c1ccc(C)cc1 + [CH]=O	59.7
C-C	C=C[CH]C=O + Cc1cc[c]cc1	81.6
C-C	C=CC(C=O)c1cc[c]cc1 + [CH3]	103.2
C-H	[CH]=CC(C=O)c1ccc(C)cc1 + [H]	111.1
C-H	C=[C]C(C=O)c1ccc(C)cc1 + [H]	107.8
C-H	C=C[C](C=O)c1ccc(C)cc1 + [H]	74.7
C-H	C=CC([C]=O)c1ccc(C)cc1 + [H]	89.1
C-H	C=CC(C=O)c1[c]cc(C)cc1 + [H]	112.1
C-H	C=CC(C=O)c1c[c]c(C)cc1 + [H]	112.2
C-H	[CH2]c1ccc(C(C=C)C=O)cc1 + [H]	89.1